Calculated effects of one substituent (isolated molecules, 298.15 K, machine-learned potential, ±2 kJ/mol):

Addition of water to the C≡N bond with O:

substituent	molecule	product	reaction enthalpy (kJ/mol)
carboxy	CN(C)CC(C#N)C(=O)O	CN(C)CC(C(N)=O)C(=O)O	-101.6
amino	CN(C)CC(N)C#N	CN(C)CC(N)C(N)=O	-92.2
methoxy	COC(C#N)CN(C)C	COC(CN(C)C)C(N)=O	-87.5
H	CN(C)CCC#N	CN(C)CCC(N)=O	-82.5
4-fluorophenyl	CN(C)CC(C#N)c1ccc(F)cc1	CN(C)CC(C(N)=O)c1ccc(F)cc1	-81.7
2-hydroxyethyl	CN(C)CC(C#N)CCO	CN(C)CC(CCO)C(N)=O	-80.6

Bond dissociation enthalpy:

substituent	molecule	product	bond dissociation enthalpy (kJ/mol)
trimethylsilyl	C[Si](C)(C)C(=O)CC=O	C[Si](C)(C)C(=O)C[C]=O + [H]	371.4
H	O=CCC=O	O=[C]CC=O + [H]	372.6
cyclopropyl	O=CCC(=O)C1CC1	O=[C]CC(=O)C1CC1 + [H]	373.5
carbamoyl	NC(=O)C(=O)CC=O	NC(=O)C(=O)C[C]=O + [H]	374.8
dimethylamino	CN(C)C(=O)CC=O	CN(C)C(=O)C[C]=O + [H]	375.2
isopropenyl	C=C(C)C(=O)CC=O	C=C(C)C(=O)C[C]=O + [H]	375.3
trifluoromethyl	O=CCC(=O)C(F)(F)F	O=[C]CC(=O)C(F)(F)F + [H]	375.7
carboxy	O=CCC(=O)C(=O)O	O=[C]CC(=O)C(=O)O + [H]	376.0
4-methoxyphenyl	COc1ccc(C(=O)CC=O)cc1	COc1ccc(C(=O)C[C]=O)cc1 + [H]	376.4
chloro	O=CCC(=O)Cl	O=[C]CC(=O)Cl + [H]	376.9
amino	NC(=O)CC=O	NC(=O)C[C]=O + [H]	377.2
difluoromethyl	O=CCC(=O)C(F)F	O=[C]CC(=O)C(F)F + [H]	377.3

substituent	molecule	product	bond dissociation enthalpy (kJ/mol)
4-cyanophenyl	N#Cc1ccc(C2CCCC2)cc1	N#Cc1ccc([C]2CCCC2)cc1 + [H]	342.6
4-fluorophenyl	Fc1ccc(C2CCCC2)cc1	Fc1ccc([C]2CCCC2)cc1 + [H]	347.4
acetyl	CC(=O)C1CCCC1	CC(=O)[C]1CCCC1 + [H]	362.0
mercapto	SC1CCCC1	S[C]1CCCC1 + [H]	380.2
dimethylphosphino	CP(C)C1CCCC1	CP(C)[C]1CCCC1 + [H]	383.6
cyclopropyl	C1CCC(C2CC2)C1	C1CC[C](C2CC2)C1 + [H]	388.5
hydroxy	OC1CCCC1	O[C]1CCCC1 + [H]	392.1
propargyl	C#CCC1CCCC1	C#CC[C]1CCCC1 + [H]	401.2
bromo	BrC1CCCC1	Br[C]1CCCC1 + [H]	402.6
methylsulfinyl	CS(=O)C1CCCC1	CS(=O)[C]1CCCC1 + [H]	402.9
difluoromethyl	FC(F)C1CCCC1	FC(F)[C]1CCCC1 + [H]	404.5
trifluoromethoxy	FC(F)(F)OC1CCCC1	FC(F)(F)O[C]1CCCC1 + [H]	409.5